**Bond lengths and angles of N[C@@H]1CC[C@@H](C2CCC2)C1 (calculated, isolated molecules, atoms numbered as in the SMILES, hydrogens last)**

{"bond": "N1-C2", "length_angstrom": 1.465}
{"bond": "C2-C3", "length_angstrom": 1.525}
{"bond": "C3-C4", "length_angstrom": 1.533}
{"bond": "C4-C5", "length_angstrom": 1.549}
{"bond": "C5-C6", "length_angstrom": 1.519}
{"bond": "C6-C7", "length_angstrom": 1.550}
{"bond": "C7-C8", "length_angstrom": 1.546}
{"bond": "C8-C9", "length_angstrom": 1.546}
{"bond": "C5-C10", "length_angstrom": 1.543}
{"bond": "C10-C2", "length_angstrom": 1.525}
{"bond": "C9-C6", "length_angstrom": 1.549}

{"angle": "N1-C2-C3", "value_degrees": 109.0}
{"angle": "N1-C2-C10", "value_degrees": 109.0}
{"angle": "C3-C2-C10", "value_degrees": 102.2}
{"angle": "C2-C3-C4", "value_degrees": 104.0}
{"angle": "C3-C4-C5", "value_degrees": 105.6}
{"angle": "C4-C5-C6", "value_degrees": 112.6}
{"angle": "C4-C5-C10", "value_degrees": 105.2}
{"angle": "C6-C5-C10", "value_degrees": 112.1}
{"angle": "C5-C6-C7", "value_degrees": 113.5}
{"angle": "C5-C6-C9", "value_degrees": 113.4}
{"angle": "C7-C6-C9", "value_degrees": 88.2}
{"angle": "C6-C7-C8", "value_degrees": 88.7}
{"angle": "C7-C8-C9", "value_degrees": 88.5}
{"angle": "C8-C9-C6", "value_degrees": 88.7}